**Computed conformers (gas phase, atoms numbered as in the SMILES, hydrogens last, machine-learned potential, ±0.1 kcal/mol)**

**C[C@H]1N[C@H]2CN[C@H](S(=O)(=O)N[C@@H]3CCNC3)C[C@@H]2[C@@H]1B(O)O**

conformer: shape, relative energy (kcal/mol)
1: N6-C7-S8-O9 -179°; C7-S8-N11-C12 -72°; S8-N11-C12-C13 -140°; C18-C19-B20-O21 100°; C19-B20-O21-H46 -176°; N3 on C4 equatorial; S8 on C7 equatorial; C19 on C18 equatorial, 0.00
2: N6-C7-S8-O9 175°; C7-S8-N11-C12 70°; S8-N11-C12-C13 -90°; C18-C19-B20-O21 -80°; C19-B20-O21-H46 177°; N3 on C4 equatorial; S8 on C7 equatorial; C19 on C18 equatorial, 0.63
3: N6-C7-S8-O9 47°; C7-S8-N11-C12 96°; S8-N11-C12-C13 -161°; C18-C19-B20-O21 -85°; C19-B20-O21-H46 178°; N3 on C4 equatorial; S8 on C7 equatorial; C19 on C18 equatorial, 0.90
4: N6-C7-S8-O9 51°; C7-S8-N11-C12 -97°; S8-N11-C12-C13 -79°; C18-C19-B20-O21 -89°; C19-B20-O21-H46 177°; N3 on C4 equatorial; S8 on C7 equatorial; C19 on C18 equatorial, 0.95
5: N6-C7-S8-O9 -49°; C7-S8-N11-C12 -67°; S8-N11-C12-C13 -74°; C18-C19-B20-O21 95°; C19-B20-O21-H46 -176°; N3 on C4 equatorial; S8 on C7 equatorial; C19 on C18 equatorial, 1.53

**C[C@H]1N[C@H]2CN[C@@H](S(=O)(=O)N[C@@H]3CCNC3)C[C@H]2[C@H]1B(O)O**

1: N6-C7-S8-O9 -42°; C7-S8-N11-C12 102°; S8-N11-C12-C13 -153°; C18-C19-B20-O21 -145°; C19-B20-O21-H46 4°; N3 on C4 axial; S8 on C7 equatorial; C19 on C18 equatorial, 0.00
2: N6-C7-S8-O9 171°; C7-S8-N11-C12 -100°; S8-N11-C12-C13 -79°; C18-C19-B20-O21 65°; C19-B20-O21-H46 180°, 2.23
3: N6-C7-S8-O9 172°; C7-S8-N11-C12 -98°; S8-N11-C12-C13 -81°; C18-C19-B20-O21 -118°; C19-B20-O21-H46 179°, 5.08
4: N6-C7-S8-O9 49°; C7-S8-N11-C12 73°; S8-N11-C12-C13 -106°; C18-C19-B20-O21 -103°; C19-B20-O21-H46 177°; N3 on C4 axial; S8 on C7 equatorial; C19 on C18 equatorial, 5.82
5: N6-C7-S8-O9 -53°; C7-S8-N11-C12 72°; S8-N11-C12-C13 -165°; C18-C19-B20-O21 74°; C19-B20-O21-H46 -177°, 7.10

**C[C@H]1N[C@H]2CN[C@@H](S(=O)(=O)N[C@@H]3CCNC3)C[C@H]2[C@@H]1B(O)O**

1: N6-C7-S8-O9 -171°; C7-S8-N11-C12 -70°; S8-N11-C12-C13 -152°; C18-C19-B20-O21 158°; C19-B20-O21-H46 -5°; N3 on C4 axial; S8 on C7 equatorial; C19 on C18 equatorial, 0.00
2: N6-C7-S8-O9 -172°; C7-S8-N11-C12 94°; S8-N11-C12-C13 -166°; C18-C19-B20-O21 -82°; C19-B20-O21-H46 178°; hydrogen bond O22-H···O10 2.06 Å, 0.03
3: N6-C7-S8-O9 54°; C7-S8-N11-C12 -69°; S8-N11-C12-C13 -87°; C18-C19-B20-O21 163°; C19-B20-O21-H46 -4°; N3 on C4 axial; S8 on C7 equatorial; C19 on C18 equatorial, 1.12
4: N6-C7-S8-O9 61°; C7-S8-N11-C12 -73°; S8-N11-C12-C13 -156°; C18-C19-B20-O21 -92°; C19-B20-O21-H46 -4°, 4.90